# Isomers of C16H29N3O2SSi, computed (isolated molecules, 298.15 K, ±0.014 eV)

{"isomer": "C[Si](C)(C)[C@H]1[C@@H](Cc2ccccn2)CCC[C@H](N)[C@@H]1S(N)(=O)=O", "enthalpy_above_the_lowest_of_these_ev": 0.000}
{"isomer": "C[Si](C)(C)[C@H]1[C@H](Cc2ccccn2)CCC[C@H](N)[C@H]1S(N)(=O)=O", "enthalpy_above_the_lowest_of_these_ev": 0.013}
{"isomer": "C[Si](C)(C)[C@H]1[C@@H](Cc2ccccn2)CCC[C@H](N)[C@H]1S(N)(=O)=O", "enthalpy_above_the_lowest_of_these_ev": 0.020}
{"isomer": "C[Si](C)(C)[C@H]1[C@H](Cc2ccccn2)CCC[C@H](N)[C@@H]1S(N)(=O)=O", "enthalpy_above_the_lowest_of_these_ev": 0.039}